# Heats of reaction (calculated, isolated molecules, 298.15 K, ±3 kJ/mol)

| reaction | type | reaction enthalpy (kJ/mol) |
| --- | --- | --- |
| C=Cc1ccncc1Br + O → OCCc1ccncc1Br | addition of water to the C=C bond | -36 |
| C=Cc1ccncc1Br + Cl → ClCCc1ccncc1Br | addition of hydrogen chloride to the C=C bond | -59 |
| C=Cc1ccncc1Br + [H][H] → CCc1ccncc1Br | hydrogenation of the C=C bond | -125 |